# Bond lengths and angles (calculated, isolated molecules, atoms numbered as in the SMILES, hydrogens last)

## N[C@H](S)CB(O)O

{"bond": "N1-C2", "length_angstrom": 1.456}
{"bond": "C2-S3", "length_angstrom": 1.841}
{"bond": "C2-C4", "length_angstrom": 1.520}
{"bond": "C4-B5", "length_angstrom": 1.588}
{"bond": "B5-O6", "length_angstrom": 1.363}
{"bond": "B5-O7", "length_angstrom": 1.357}

{"angle": "N1-C2-S3", "value_degrees": 108.8}
{"angle": "N1-C2-C4", "value_degrees": 110.3}
{"angle": "S3-C2-C4", "value_degrees": 112.9}
{"angle": "C2-C4-B5", "value_degrees": 113.7}
{"angle": "C4-B5-O6", "value_degrees": 117.9}
{"angle": "C4-B5-O7", "value_degrees": 122.5}
{"angle": "O6-B5-O7", "value_degrees": 119.6}

## C=C/C=C(\OC(C)=O)C(=O)c1cccs1

{"bond": "C1=C2", "length_angstrom": 1.339}
{"bond": "C2-C3", "length_angstrom": 1.449}
{"bond": "C3=C4", "length_angstrom": 1.342}
{"bond": "C4-O5", "length_angstrom": 1.380}
{"bond": "O5-C6", "length_angstrom": 1.369}
{"bond": "C6-C7", "length_angstrom": 1.493}
{"bond": "C6=O8", "length_angstrom": 1.198}
{"bond": "C4-C9", "length_angstrom": 1.491}
{"bond": "C9=O10", "length_angstrom": 1.218}
{"bond": "C9-C11", "length_angstrom": 1.468}
{"bond": "C11:C12", "length_angstrom": 1.376}
{"bond": "C12:C13", "length_angstrom": 1.415}
{"bond": "C13:C14", "length_angstrom": 1.370}
{"bond": "C14:S15", "length_angstrom": 1.704}
{"bond": "S15:C11", "length_angstrom": 1.718}

{"angle": "C1-C2-C3", "value_degrees": 122.4}
{"angle": "C2-C3-C4", "value_degrees": 124.4}
{"angle": "C3-C4-O5", "value_degrees": 119.6}
{"angle": "C3-C4-C9", "value_degrees": 124.9}
{"angle": "O5-C4-C9", "value_degrees": 114.7}
{"angle": "C4-O5-C6", "value_degrees": 115.1}
{"angle": "O5-C6-C7", "value_degrees": 110.4}
{"angle": "O5-C6-O8", "value_degrees": 122.5}
{"angle": "C7-C6-O8", "value_degrees": 127.1}
{"angle": "C4-C9-O10", "value_degrees": 119.6}
{"angle": "C4-C9-C11", "value_degrees": 118.8}
{"angle": "O10-C9-C11", "value_degrees": 121.6}
{"angle": "C9-C11-C12", "value_degrees": 130.1}
{"angle": "C9-C11-S15", "value_degrees": 118.3}

## CO[C@H]1CCC[C@H](Cl)[C@@H]1Cl

{"bond": "C1-O2", "length_angstrom": 1.411}
{"bond": "O2-C3", "length_angstrom": 1.411}
{"bond": "C3-C4", "length_angstrom": 1.528}
{"bond": "C4-C5", "length_angstrom": 1.524}
{"bond": "C5-C6", "length_angstrom": 1.523}
{"bond": "C6-C7", "length_angstrom": 1.522}
{"bond": "C7-Cl8", "length_angstrom": 1.796}
{"bond": "C7-C9", "length_angstrom": 1.523}
{"bond": "C9-Cl10", "length_angstrom": 1.781}
{"bond": "C9-C3", "length_angstrom": 1.519}

{"angle": "C1-O2-C3", "value_degrees": 112.9}
{"angle": "O2-C3-C4", "value_degrees": 110.4}
{"angle": "O2-C3-C9", "value_degrees": 107.6}
{"angle": "C4-C3-C9", "value_degrees": 109.6}
{"angle": "C3-C4-C5", "value_degrees": 112.5}
{"angle": "C4-C5-C6", "value_degrees": 110.4}
{"angle": "C5-C6-C7", "value_degrees": 111.5}
{"angle": "C6-C7-Cl8", "value_degrees": 109.6}
{"angle": "C6-C7-C9", "value_degrees": 110.4}
{"angle": "Cl8-C7-C9", "value_degrees": 111.2}
{"angle": "C7-C9-Cl10", "value_degrees": 111.0}
{"angle": "C7-C9-C3", "value_degrees": 112.8}
{"angle": "Cl10-C9-C3", "value_degrees": 111.2}

## CO[C@H]1CCC[C@@H](Cl)[C@H]1Cl

{"bond": "C1-O2", "length_angstrom": 1.411}
{"bond": "O2-C3", "length_angstrom": 1.404}
{"bond": "C3-C4", "length_angstrom": 1.516}
{"bond": "C4-C5", "length_angstrom": 1.525}
{"bond": "C5-C6", "length_angstrom": 1.528}
{"bond": "C6-C7", "length_angstrom": 1.515}
{"bond": "C7-Cl8", "length_angstrom": 1.786}
{"bond": "C7-C9", "length_angstrom": 1.522}
{"bond": "C9-Cl10", "length_angstrom": 1.784}
{"bond": "C9-C3", "length_angstrom": 1.535}

{"angle": "C1-O2-C3", "value_degrees": 114.2}
{"angle": "O2-C3-C4", "value_degrees": 107.4}
{"angle": "O2-C3-C9", "value_degrees": 113.5}
{"angle": "C4-C3-C9", "value_degrees": 111.6}
{"angle": "C3-C4-C5", "value_degrees": 111.5}
{"angle": "C4-C5-C6", "value_degrees": 111.6}
{"angle": "C5-C6-C7", "value_degrees": 109.2}
{"angle": "C6-C7-Cl8", "value_degrees": 111.3}
{"angle": "C6-C7-C9", "value_degrees": 112.8}
{"angle": "Cl8-C7-C9", "value_degrees": 110.9}
{"angle": "C7-C9-Cl10", "value_degrees": 111.9}
{"angle": "C7-C9-C3", "value_degrees": 109.0}
{"angle": "Cl10-C9-C3", "value_degrees": 110.4}

## CO[C@H]1CCC[C@@H](Cl)[C@@H]1Cl

{"bond": "C1-O2", "length_angstrom": 1.411}
{"bond": "O2-C3", "length_angstrom": 1.409}
{"bond": "C3-C4", "length_angstrom": 1.523}
{"bond": "C4-C5", "length_angstrom": 1.521}
{"bond": "C5-C6", "length_angstrom": 1.523}
{"bond": "C6-C7", "length_angstrom": 1.520}
{"bond": "C7-Cl8", "length_angstrom": 1.788}
{"bond": "C7-C9", "length_angstrom": 1.521}
{"bond": "C9-Cl10", "length_angstrom": 1.785}
{"bond": "C9-C3", "length_angstrom": 1.525}

{"angle": "C1-O2-C3", "value_degrees": 113.1}
{"angle": "O2-C3-C4", "value_degrees": 111.1}
{"angle": "O2-C3-C9", "value_degrees": 107.2}
{"angle": "C4-C3-C9", "value_degrees": 111.2}
{"angle": "C3-C4-C5", "value_degrees": 111.1}
{"angle": "C4-C5-C6", "value_degrees": 109.9}
{"angle": "C5-C6-C7", "value_degrees": 110.5}
{"angle": "C6-C7-Cl8", "value_degrees": 109.2}
{"angle": "C6-C7-C9", "value_degrees": 111.9}
{"angle": "Cl8-C7-C9", "value_degrees": 110.3}
{"angle": "C7-C9-Cl10", "value_degrees": 110.1}
{"angle": "C7-C9-C3", "value_degrees": 111.6}
{"angle": "Cl10-C9-C3", "value_degrees": 108.8}

## CC(=O)c1snc(C)c1C(F)(F)F

{"bond": "C1-C2", "length_angstrom": 1.499}
{"bond": "C2=O3", "length_angstrom": 1.215}
{"bond": "C2-C4", "length_angstrom": 1.497}
{"bond": "C4:S5", "length_angstrom": 1.701}
{"bond": "S5:N6", "length_angstrom": 1.632}
{"bond": "N6:C7", "length_angstrom": 1.322}
{"bond": "C7-C8", "length_angstrom": 1.497}
{"bond": "C7:C9", "length_angstrom": 1.429}
{"bond": "C9-C10", "length_angstrom": 1.497}
{"bond": "C10-F11", "length_angstrom": 1.341}
{"bond": "C10-F12", "length_angstrom": 1.333}
{"bond": "C10-F13", "length_angstrom": 1.341}
{"bond": "C9:C4", "length_angstrom": 1.383}

{"angle": "C1-C2-O3", "value_degrees": 121.8}
{"angle": "C1-C2-C4", "value_degrees": 121.2}
{"angle": "O3-C2-C4", "value_degrees": 116.9}
{"angle": "C2-C4-S5", "value_degrees": 115.7}
{"angle": "C2-C4-C9", "value_degrees": 136.1}
{"angle": "S5-C4-C9", "value_degrees": 108.2}
{"angle": "C4-S5-N6", "value_degrees": 95.6}
{"angle": "S5-N6-C7", "value_degrees": 111.0}
{"angle": "N6-C7-C8", "value_degrees": 117.9}
{"angle": "N6-C7-C9", "value_degrees": 114.3}
{"angle": "C8-C7-C9", "value_degrees": 127.8}
{"angle": "C7-C9-C10", "value_degrees": 124.4}
{"angle": "C7-C9-C4", "value_degrees": 110.9}
{"angle": "C10-C9-C4", "value_degrees": 124.7}